Computed reaction thermochemistry (gas phase, 298.15 K, from a machine-learned potential, ±2 kJ/mol):

reaction: reaction enthalpy (kJ/mol)
- NC1C=CCC=C1 + 2 O -> O=[N+]([O-])C1C=CCC=C1 + 3 [H][H]: 436
- O=[N+]([O-])C1(Cl)C=CCC=C1 + Cl -> O=[N+]([O-])C1C=CCC=C1 + ClCl: 112
- [SiH3]OCCl + Cl -> CO[SiH3] + ClCl: 131
- [SiH3]C1CC=CCC1 -> C=C[SiH3] + C=CC=C: 159
- CC([SiH3])Br -> C=C[SiH3] + Br: 74
- CCC(Cl)C(C)(C)SC + Cl -> CCCC(C)(C)SC + ClCl: 124
- CCCC + CSC(C)C -> CCCC(C)(C)SC + C: -19